Enthalpies of isomers of C8H20N2OSi, computed (gas phase, 298.15 K, from a machine-learned potential, ±0.02 eV)

isomer: relative enthalpy (eV)
- CN(C[Si](C)(C)C)C(=O)CCN: 0.545
- CC(=O)N[C@H](CN)C[Si](C)(C)C: 0.000